Distorted molecules: calculated positions (Å) and forces (eV/Å, ±0.009); atoms in the order of the SMILES, hydrogens last

O/N=C/S

Energy above the relaxed shape: 1.012 eV

atom x y z Fx Fy Fz
O1 -0.724 -0.297 1.589 -0.035 -0.131 0.031
N2 -0.215 -0.533 0.298 0.044 0.660 0.155
C3 0.181 0.562 -0.216 -0.269 3.317 1.873
S4 0.871 0.627 -1.815 -0.011 0.204 0.109
H5 -0.987 -1.177 1.868 -0.010 -0.019 0.017
H6 0.087 1.792 0.469 0.295 -4.002 -2.201
H7 0.764 -0.690 -2.034 -0.014 -0.030 0.017

C[C@@H](CC#N)c1ccccc1

Energy above the relaxed shape: 0.595 eV

atom x y z Fx Fy Fz
C1 -1.405 -1.532 0.874 2.153 0.998 0.882
C2 -0.059 -0.748 0.945 -0.553 -0.622 -1.851
C3 1.159 -1.662 0.618 -1.714 0.237 0.438
C4 1.279 -2.715 1.580 -0.048 -3.746 3.715
N5 1.311 -3.547 2.442 -0.042 2.824 -2.991
C6 -0.069 0.417 -0.027 0.399 0.968 0.498
C7 -0.268 0.269 -1.390 -0.033 -0.786 0.732
C8 -0.251 1.342 -2.250 0.165 0.527 -1.020
C9 -0.008 2.615 -1.814 0.473 0.287 3.839
C10 0.220 2.838 -0.366 -0.895 -2.917 -3.683
C11 0.186 1.727 0.458 -0.066 0.078 0.709
H12 -1.535 -1.912 -0.083 -0.372 -0.641 -1.809
H13 -1.354 -2.342 1.550 -0.137 -0.908 0.824
H14 -2.199 -0.887 1.127 -0.939 0.667 0.257
H15 0.081 -0.381 1.918 0.104 0.587 1.356
H16 2.055 -1.125 0.657 1.321 1.066 -0.226
H17 1.010 -2.068 -0.351 0.097 -0.423 -0.943
H18 -0.432 -0.717 -1.781 -0.113 -0.293 -0.205
H19 -0.380 1.201 -3.312 -0.133 -0.227 -0.068
H20 0.019 3.456 -2.446 -0.005 0.687 -0.794
H21 0.388 3.799 -0.044 0.387 1.894 0.909
H22 0.336 1.888 1.539 -0.049 -0.257 -0.572

CO[C@@](O)(S)COC(C)=O

Energy above the relaxed shape: 1.905 eV

atom x y z Fx Fy Fz
C1 -0.672 0.407 -2.649 -0.857 -0.555 2.858
O2 0.134 -0.122 -1.557 -1.035 0.352 0.390
C3 -0.617 -0.923 -0.624 2.420 -0.531 -2.106
O4 -1.838 -0.512 -0.270 0.428 3.734 4.591
S5 -1.032 -2.464 -1.384 -5.137 -0.593 1.299
C6 0.368 -1.205 0.488 0.824 -0.624 0.754
O7 1.126 -0.062 0.953 -1.786 0.082 1.201
C8 0.398 0.763 1.809 9.771 0.601 -2.661
C9 1.312 1.787 2.348 4.670 -1.520 -0.710
O10 -0.714 0.792 1.961 -9.093 -0.914 0.874
H11 -1.076 -0.412 -3.192 -0.340 -0.582 -0.736
H12 -1.507 0.986 -2.194 0.628 -0.130 -0.646
H13 0.009 0.972 -3.193 0.824 1.088 -1.064
H14 -1.561 0.050 0.669 -1.764 -1.664 -3.119
H15 0.021 -2.794 -1.860 4.689 -1.145 -1.965
H16 1.161 -1.901 0.148 -0.675 0.428 0.100
H17 -0.196 -1.674 1.323 0.437 0.281 -0.421
H18 1.917 2.312 1.550 -0.851 -0.866 0.454
H19 0.854 2.523 2.872 -1.674 1.873 1.753
H20 2.147 1.300 2.984 -1.477 0.685 -0.848

C=CC/C=N/COC

Energy above the relaxed shape: 0.261 eV

atom x y z Fx Fy Fz
C1 -1.961 -3.156 0.304 0.787 0.833 1.476
C2 -1.611 -1.995 0.906 -0.448 -1.688 -0.151
C3 -1.923 -0.663 0.357 0.767 0.221 -1.686
C4 -0.631 0.078 -0.019 -1.635 -2.507 -0.750
N5 -0.327 1.122 0.556 0.325 2.353 1.389
C6 0.870 1.792 0.220 1.645 -0.630 0.289
O7 1.640 1.089 -0.782 -0.157 0.882 1.002
C8 2.854 1.795 -1.023 -1.563 -0.224 -2.171
H9 -2.476 -3.183 -0.618 -0.440 0.058 -0.827
H10 -1.742 -4.096 0.787 0.046 -0.061 -0.080
H11 -1.115 -2.056 1.871 0.039 0.136 -0.119
H12 -2.458 -0.063 1.057 -0.421 0.495 0.488
H13 -2.530 -0.804 -0.569 0.345 0.218 0.630
H14 -0.009 -0.377 -0.778 0.133 -0.172 -0.229
H15 0.652 2.797 -0.126 -0.167 0.223 -0.160
H16 1.508 1.887 1.149 -0.650 -0.101 -0.775
H17 2.614 2.786 -1.460 0.318 -0.258 0.490
H18 3.315 1.213 -1.812 0.417 0.053 0.010
H19 3.487 1.853 -0.183 0.659 0.171 1.175

C(=C\c1ccco1)/CCc1ccccc1

Energy above the relaxed shape: 2.511 eV

atom x y z Fx Fy Fz
C1 -0.360 -1.281 -1.142 -5.174 -0.768 -2.682
C2 0.847 -0.969 -1.001 6.562 0.168 2.778
C3 1.710 -0.313 -1.914 3.184 2.910 -1.237
C4 3.107 0.123 -1.833 -3.976 -0.627 -0.540
C5 3.273 0.895 -2.997 -0.049 0.325 -1.482
C6 2.084 0.907 -3.760 5.278 -1.239 5.714
O7 1.189 0.292 -3.072 -2.763 -2.835 1.856
C8 -1.154 -2.038 -0.212 -5.145 -0.208 -1.588
C9 -2.322 -1.059 0.429 0.894 -3.128 -0.589
C10 -1.695 -0.145 1.329 1.731 4.748 1.355
C11 -1.251 1.192 0.959 -2.902 -3.152 -5.113
C12 -0.685 2.108 1.743 0.617 2.279 -2.842
C13 -0.444 1.745 2.979 2.849 1.617 5.887
C14 -0.755 0.511 3.490 -0.550 -0.149 1.208
C15 -1.437 -0.371 2.658 -0.233 -2.695 1.489
H16 -0.879 -0.970 -2.084 0.413 -0.235 0.826
H17 1.428 -1.302 -0.048 -1.096 0.573 -1.653
H18 3.761 0.019 -0.984 0.037 -0.257 -0.185
H19 4.190 1.374 -3.285 0.112 0.092 -0.118
H20 1.876 1.385 -4.579 -1.436 2.298 -4.341
H21 -0.651 -2.482 0.556 1.605 -0.935 2.109
H22 -1.757 -2.912 -0.741 1.233 1.735 0.796
H23 -2.978 -1.720 1.012 -0.048 0.152 -0.343
H24 -2.864 -0.607 -0.375 -0.288 0.341 -0.410
H25 -1.495 1.396 -0.145 0.600 0.138 1.626
H26 -0.330 3.062 1.322 -0.439 -0.511 0.357
H27 0.111 2.491 3.670 -1.027 -1.314 -1.090
H28 -0.583 0.324 4.589 -0.193 -0.082 -1.530
H29 -1.741 -1.357 3.084 0.205 0.760 -0.256

CC#CCC(=O)O/N=C/CC(C)=O

Energy above the relaxed shape: 9.965 eV

atom x y z Fx Fy Fz
C1 -0.670 2.562 2.025 1.035 0.016 -2.917
C2 -0.864 1.208 1.952 -1.232 -14.059 1.805
C3 -1.032 -0.156 2.171 1.898 19.446 -1.635
C4 -1.006 -1.431 2.201 -0.754 -11.307 0.617
C5 0.417 -2.253 2.266 -23.434 21.216 -25.571
O6 1.029 -2.775 2.806 22.770 -20.427 24.244
O7 1.076 -2.273 0.801 -1.322 1.549 -2.594
N8 0.350 -1.653 -0.357 -0.460 -1.554 3.197
C9 0.983 -1.680 -1.451 5.827 -0.191 4.220
C10 0.425 -0.926 -2.479 -6.006 -3.475 -5.842
C11 0.807 0.444 -2.688 0.734 0.498 2.421
C12 0.057 1.430 -1.833 0.612 4.794 -1.949
O13 1.784 0.680 -3.324 1.221 1.202 -1.423
H14 -1.420 3.025 2.438 -4.016 2.552 2.811
H15 0.214 2.915 2.343 3.202 0.630 1.997
H16 -0.655 2.974 1.064 -0.235 0.531 -2.063
H17 -1.455 -1.894 3.119 -0.050 0.627 -0.326
H18 -1.682 -1.866 1.360 1.610 0.223 0.983
H19 2.232 -1.834 -1.331 -3.434 -0.109 -0.855
H20 -0.831 -0.948 -2.354 3.296 -0.083 -0.181
H21 0.618 -1.612 -3.484 -0.451 2.074 2.000
H22 -0.923 1.643 -2.462 1.739 -0.070 1.533
H23 -0.178 1.220 -0.797 -0.066 -0.749 -0.095
H24 0.805 2.544 -1.786 -2.482 -3.335 -0.377